Computed positions (Å), displacements from the relaxed shape (Å), forces (eV/Å, ±0.009) and work on the way back, half of force times distance (eV), distorted molecules. Atoms in the order of the SMILES, hydrogens last

## FC(F)/C=C/COC(F)(F)F

{"atoms": ["F", "C", "F", "C", "C", "C", "O", "C", "F", "F", "F", "H", "H", "H", "H", "H"],
 "positions": [[-0.83, 2.91, -2.01], [0.42, 2.41, -1.39], [1.17, 2.43, -2.55], [0.17, 1.1, -1.1], [0.37, 0.85, 0.35], [0.22, -0.47, 1.04], [-0.39, -1.36, 0.07], [-0.7, -2.6, 0.77], [-1.67, -2.55, 1.49], [0.38, -3.19, 1.12], [-0.99, -3.41, -0.19], [0.75, 3.12, -0.76], [-0.41, 0.3, -1.5], [0.66, 1.63, 1.11], [1.11, -0.78, 1.47], [-0.76, -0.47, 2.09]],
 "displacements": [[-0.09, 0.02, 0.07], [0.03, 0.01, 0.12], [-0.14, 0.14, -0.05], [0.04, 0.03, -0.2], [0.04, -0.01, -0.05], [0.12, -0.04, -0.06], [-0.02, 0.03, -0.09], [-0.08, 0.01, 0.1], [-0.11, 0.03, -0.13], [-0.09, -0.03, -0.1], [0.05, -0.02, 0.12], [0.0, -0.03, 0.03], [-0.18, 0.0, 0.06], [-0.03, -0.04, 0.08], [0.08, 0.0, -0.09], [-0.12, -0.17, 0.2]],
 "forces": [[0.97, 0.0, 1.67], [-2.95, 1.7, -7.91], [1.16, 0.33, 0.47], [0.12, -4.47, 9.69], [-0.3, 0.93, -2.22], [-5.51, 0.93, 0.32], [0.5, -1.4, 3.05], [3.56, 1.1, -7.95], [-3.58, 0.93, 5.13], [2.98, 0.34, 4.32], [-2.61, -1.55, -3.82], [0.98, 1.78, 2.33], [0.16, 0.16, -1.43], [0.04, -0.5, -1.43], [1.44, -0.91, 0.56], [3.06, 0.64, -2.78]],
 "work": [[-0.01], [0.51], [0.07], [1.03], [-0.04], [0.36], [0.16], [0.53], [0.12], [0.36], [0.28], [-0.01], [0.06], [0.05], [-0.03], [0.52]]}

Sum of the work: 3.95 eV. Energy above the relaxed shape: 4.30 eV

## N#CCNC(=O)CCO

{"atoms": ["N", "C", "C", "N", "C", "O", "C", "C", "O", "H", "H", "H", "H", "H", "H", "H", "H"],
 "positions": [[0.29, 2.6, 3.35], [0.12, 1.45, 2.89], [0.09, -0.08, 2.57], [0.56, -0.02, 1.16], [-0.16, -0.08, 0.04], [-1.36, -0.32, 0.15], [0.44, -0.13, -1.32], [-0.45, -0.12, -2.46], [-1.38, -1.12, -2.51], [-0.72, -0.53, 2.39], [0.92, -0.55, 3.18], [1.69, 0.17, 0.93], [1.08, -1.1, -1.35], [1.28, 0.68, -1.34], [0.13, 0.0, -3.51], [-0.84, 0.69, -2.25], [-1.78, -1.1, -1.73]],
 "displacements": [[0.14, 0.15, 0.02], [-0.04, 0.09, -0.05], [-0.13, -0.06, 0.13], [-0.17, 0.08, 0.06], [-0.05, 0.11, 0.01], [-0.04, -0.02, -0.02], [-0.12, 0.06, 0.01], [0.0, -0.05, -0.01], [-0.07, 0.07, -0.01], [0.07, -0.1, -0.03], [0.09, 0.06, 0.06], [-0.01, 0.05, 0.0], [-0.04, 0.02, 0.08], [0.0, 0.05, 0.03], [0.06, 0.03, -0.11], [0.18, -0.17, 0.09], [0.03, 0.07, -0.06]],
 "forces": [[-1.07, -7.06, -3.11], [0.26, 4.75, 3.82], [8.38, 5.88, -0.99], [7.43, 0.79, -1.2], [-2.91, -1.68, 0.54], [-0.77, 0.42, -0.14], [6.76, -1.33, 1.49], [4.4, -4.83, -4.46], [2.38, -1.38, -5.6], [-7.09, -3.3, 0.36], [-1.55, 0.3, -0.6], [-4.19, -0.64, 1.32], [-0.88, 1.22, 0.34], [-1.63, -1.13, -0.46], [-1.31, -0.55, 2.58], [-5.04, 8.6, 0.56], [-3.16, -0.05, 5.55]],
 "work": [[0.64], [-0.11], [0.79], [0.64], [0.02], [-0.01], [0.44], [-0.14], [0.1], [0.09], [0.08], [0.0], [-0.04], [0.04], [0.19], [1.16], [0.22]]}

Sum of the work: 4.07 eV. Energy above the relaxed shape: 4.07 eV

## CP(C)(=O)CC(=O)NCS

{"atoms": ["C", "P", "C", "O", "C", "C", "O", "N", "C", "S", "H", "H", "H", "H", "H", "H", "H", "H", "H", "H", "H", "H"],
 "positions": [[0.85, -2.69, -1.25], [0.69, -1.19, -0.43], [0.82, 0.1, -1.85], [1.72, -1.13, 0.82], [-0.95, -0.98, 0.11], [-1.11, 0.43, 0.77], [-2.3, 1.0, 0.22], [-0.21, 0.82, 1.58], [-0.46, 2.17, 2.17], [0.11, 3.53, 0.57], [0.03, -2.94, -1.8], [0.66, -3.59, -0.32], [1.91, -2.91, -1.57], [2.03, -0.04, -2.32], [0.17, -0.02, -2.55], [0.81, 1.04, -1.44], [-0.95, -1.55, 1.0], [-1.61, -1.17, -0.6], [0.48, 0.55, 1.5], [-1.54, 2.66, 2.22], [0.35, 2.45, 2.89], [-1.07, 3.17, 0.06]],
 "displacements": [[0.02, 0.07, -0.11], [-0.06, -0.07, -0.02], [-0.06, 0.06, -0.08], [0.0, -0.24, 0.14], [0.01, -0.02, -0.07], [0.14, -0.01, 0.07], [-0.09, -0.09, -0.1], [0.13, -0.1, -0.01], [-0.05, -0.13, 0.18], [0.05, 0.04, -0.12], [-0.04, -0.04, 0.1], [-0.04, -0.09, 0.03], [0.09, -0.01, 0.01], [0.15, 0.01, -0.11], [0.04, 0.13, -0.02], [0.05, -0.01, -0.06], [0.13, 0.13, 0.0], [0.08, 0.01, 0.0], [-0.07, 0.11, -0.14], [-0.11, 0.13, -0.08], [0.08, -0.02, 0.08], [-0.01, -0.15, 0.09]],
 "forces": [[2.29, -4.24, 4.11], [4.5, 2.31, 2.25], [8.22, -2.8, 3.66], [-3.26, 0.52, -4.02], [3.51, 2.75, 3.87], [-8.2, -1.04, -7.08], [6.19, -1.43, 3.94], [-29.02, 14.86, 5.34], [1.29, 2.08, -2.41], [-0.43, -1.26, 1.75], [-1.7, -0.47, -2.55], [0.78, 2.6, -2.27], [-1.61, 0.36, -0.13], [-3.7, 0.3, 1.28], [-4.0, -0.98, -4.29], [-0.17, 2.5, 1.03], [-0.68, -1.76, 0.93], [-3.33, -0.69, -2.72], [28.43, -11.09, -2.33], [2.43, -2.18, 0.32], [-1.34, -0.41, -0.31], [-0.2, 0.05, -0.39]],
 "work": [[0.35], [0.24], [0.48], [0.34], [0.15], [0.82], [0.41], [2.66], [0.38], [0.14], [0.08], [0.17], [0.07], [0.35], [0.1], [0.05], [0.16], [0.14], [1.44], [0.29], [0.06], [0.02]]}

Sum of the work: 8.89 eV. Energy above the relaxed shape: 8.71 eV

## Fc1ccc(N2C[C@H]2c2ccco2)cc1

{"atoms": ["F", "C", "C", "C", "C", "N", "C", "C", "C", "C", "C", "C", "O", "C", "C", "H", "H", "H", "H", "H", "H", "H", "H", "H", "H"],
 "positions": [[1.79, 5.02, -0.51], [1.38, 3.75, -0.64], [1.53, 2.92, 0.44], [1.06, 1.63, 0.46], [0.36, 1.11, -0.61], [-0.12, -0.2, -0.68], [-1.45, -0.44, -1.1], [-0.94, -0.71, 0.33], [-0.74, -2.02, 0.82], [0.39, -2.96, 0.56], [0.03, -4.05, 1.37], [-1.01, -3.8, 2.03], [-1.54, -2.49, 1.8], [0.11, 2.05, -1.72], [0.62, 3.26, -1.76], [2.09, 3.25, 1.3], [1.18, 0.9, 1.26], [-1.7, -1.22, -1.68], [-2.12, 0.36, -1.19], [-1.27, 0.04, 1.1], [1.1, -2.79, -0.18], [0.66, -4.94, 1.38], [-1.57, -4.3, 2.85], [-0.43, 1.74, -2.62], [0.44, 4.02, -2.56]],
 "displacements": [[0.0, 0.03, 0.09], [0.06, 0.02, -0.01], [-0.02, 0.02, -0.01], [-0.01, 0.03, 0.05], [0.01, -0.04, 0.09], [-0.04, 0.0, 0.08], [0.03, 0.02, -0.03], [0.01, -0.03, 0.02], [-0.1, 0.0, 0.0], [0.06, -0.04, 0.02], [-0.03, 0.01, 0.0], [0.03, -0.05, -0.06], [-0.05, 0.02, 0.03], [-0.02, 0.05, 0.05], [0.0, -0.05, -0.01], [-0.02, -0.02, 0.0], [-0.06, -0.03, 0.02], [-0.04, 0.09, 0.03], [0.0, -0.04, 0.03], [-0.01, -0.01, 0.05], [-0.02, -0.01, -0.01], [0.04, 0.04, -0.04], [0.04, -0.02, 0.02], [-0.01, 0.09, 0.01], [-0.02, 0.04, 0.01]],
 "forces": [[-0.07, -0.24, -0.66], [-1.13, -0.87, -0.22], [1.06, 0.36, 1.03], [-0.97, -1.98, -0.78], [-0.44, 2.47, -1.8], [2.09, 0.07, -1.07], [0.04, 0.91, 2.7], [-2.22, 2.64, 0.59], [4.48, -3.35, -0.24], [-5.27, 3.47, 1.19], [6.14, -2.34, -3.25], [-6.9, 1.67, 5.3], [1.1, -1.81, -0.74], [-0.91, -4.4, 0.25], [1.92, 5.23, 0.52], [0.02, 0.34, 0.08], [0.42, 0.55, 0.46], [-0.07, -2.58, -1.85], [-0.83, 1.58, -0.02], [0.14, -0.83, -0.83], [1.22, 0.03, -0.98], [-0.65, 0.15, 0.33], [0.74, 0.31, -1.09], [-0.01, -0.27, 0.51], [0.07, -1.13, 0.57]],
 "work": [[0.03], [0.04], [0.01], [0.04], [0.13], [0.08], [0.03], [0.04], [0.22], [0.22], [0.1], [0.3], [0.06], [0.09], [0.13], [0.0], [0.02], [0.14], [0.03], [0.02], [0.01], [0.02], [0.0], [0.01], [0.02]]}

Sum of the work: 1.82 eV. Energy above the relaxed shape: 1.83 eV